Conformers (calculated, gas phase, atoms numbered as in the SMILES, hydrogens last, ±0.1 kcal/mol)

COCNC(=O)OCCO

conformer,shape,relative energy (kcal/mol)
1,C1-O2-C3-N4 -70°; O2-C3-N4-C5 99°; C3-N4-C5-O6 5°; N4-C5-O7-C8 175°; C5-O7-C8-C9 77°; hydrogen bond O10-H···O6 1.89 Å,0.00
2,C1-O2-C3-N4 -69°; O2-C3-N4-C5 99°; C3-N4-C5-O6 7°; N4-C5-O7-C8 -179°; C5-O7-C8-C9 -86°,1.07
3,C1-O2-C3-N4 180°; O2-C3-N4-C5 -62°; C3-N4-C5-O6 158°; N4-C5-O7-C8 160°; C5-O7-C8-C9 -119°; hydrogen bond O10-H···O2 2.04 Å,2.06
4,C1-O2-C3-N4 178°; O2-C3-N4-C5 -78°; C3-N4-C5-O6 164°; N4-C5-O7-C8 176°; C5-O7-C8-C9 75°; hydrogen bond O10-H···O6 1.89 Å,2.64
5,C1-O2-C3-N4 177°; O2-C3-N4-C5 -77°; C3-N4-C5-O6 166°; N4-C5-O7-C8 -173°; C5-O7-C8-C9 -75°; hydrogen bond O10-H···O6 1.89 Å,2.68

CSCc1cnnc(NC(C)=O)c1B(O)O

conformer,shape,relative energy (kcal/mol)
1,C1-S2-C3-C4 160°; S2-C3-C4-C5 90°; N7-C8-N9-C10 -169°; C8-N9-C10-C11 173°; C8-C13-B14-O15 -129°,0.00
2,C1-S2-C3-C4 64°; S2-C3-C4-C5 -114°; N7-C8-N9-C10 17°; C8-N9-C10-C11 10°; C8-C13-B14-O15 -135°,2.65
3,C1-S2-C3-C4 -161°; S2-C3-C4-C5 -117°; N7-C8-N9-C10 -45°; C8-N9-C10-C11 180°; C8-C13-B14-O15 -119°,9.24

COCc1nccc(OC(C)=O)n1

conformer,shape,relative energy (kcal/mol)
1,C1-O2-C3-C4 73°; O2-C3-C4-N5 -171°; C7-C8-O9-C10 -48°; C8-O9-C10-C11 177°,0.00
2,C1-O2-C3-C4 71°; O2-C3-C4-N5 -105°; C7-C8-O9-C10 46°; C8-O9-C10-C11 -178°,0.28
3,C1-O2-C3-C4 -73°; O2-C3-C4-N5 99°; C7-C8-O9-C10 47°; C8-O9-C10-C11 -178°,0.31
4,C1-O2-C3-C4 -70°; O2-C3-C4-N5 -77°; C7-C8-O9-C10 47°; C8-O9-C10-C11 -178°,0.44
5,C1-O2-C3-C4 -179°; O2-C3-C4-N5 -97°; C7-C8-O9-C10 -46°; C8-O9-C10-C11 178°,0.58

CN(C)[C@]12N[C@H](Cl)C[C@]1(C)C[C@]1(Br)OCN[C@@H]12

conformer,shape,relative energy (kcal/mol)
1,C1-N2-C4-N5 -46°,0.00
2,C1-N2-C4-N5 83°,2.85
3,C1-N2-C4-N5 -40°; hydrogen bond N16-H···N2 2.09 Å,4.70

CN(C)[C@]12N[C@H](Cl)C[C@@]1(C)C[C@@]1(Br)OCN[C@@H]21

conformer,shape,relative energy (kcal/mol)
1,C1-N2-C4-N5 50°; hydrogen bond N5-H···N16 2.26 Å,0.00
2,C1-N2-C4-N5 -70°; hydrogen bond N5-H···N16 2.26 Å,0.01
3,C1-N2-C4-N5 -70°,2.02
4,C1-N2-C4-N5 -162°,2.38
5,C1-N2-C4-N5 180°,5.11

CN(C)[C@]12N[C@@H](Cl)C[C@]1(C)C[C@]1(Br)OCN[C@@H]12

conformer,shape,relative energy (kcal/mol)
1,C1-N2-C4-N5 -48°,0.00
2,C1-N2-C4-N5 -42°; hydrogen bond N16-H···N2 2.09 Å,3.51
3,C1-N2-C4-N5 -69°,3.54
4,C1-N2-C4-N5 149°,4.56